## Vibrations (computed, isolated molecules, harmonic)

### CC(C)(CS(N)(=O)=O)c1nn[nH]n1, C5H11N5O2S

Frequencies (harmonic, cm-1): 16, 55, 68, 150, 178, 186, 202, 250, 269, 274, 290, 306, 337, 369, 410, 459, 490, 511, 561, 583, 620, 636, 734, 768, 796, 847, 913, 922, 964, 996, 1029, 1041, 1059, 1091, 1139, 1155, 1174, 1180, 1201, 1241, 1265, 1279, 1329, 1367, 1406, 1407, 1432, 1446, 1481, 1488, 1494, 1506, 1513, 1555, 1591, 3037, 3053, 3061, 3120, 3126, 3128, 3129, 3157, 3535, 3650, 3663
Zero-point energy: 494.6 kJ/mol
Entropy at 298.15 K (vibrations below 60 cm^-1 counted as 60): 471.7 J/(mol K)
Rotational constants (GHz): 1.151, 0.566, 0.488

### CC(C)(CS(N)(=O)=O)c1nnno1, C5H10N4O3S

Frequencies (harmonic, cm-1): 28, 75, 76, 150, 180, 192, 232, 240, 258, 277, 288, 307, 338, 368, 416, 455, 484, 497, 562, 607, 626, 687, 700, 766, 788, 849, 915, 924, 966, 976, 994, 1038, 1045, 1072, 1086, 1150, 1181, 1205, 1250, 1261, 1325, 1378, 1412, 1416, 1435, 1437, 1448, 1492, 1494, 1509, 1516, 1586, 1590, 3044, 3056, 3064, 3126, 3127, 3132, 3134, 3176, 3533, 3650
Zero-point energy: 458.1 kJ/mol
Entropy at 298.15 K (vibrations below 60 cm^-1 counted as 60): 467.7 J/(mol K)
Rotational constants (GHz): 1.110, 0.605, 0.508

### CC(C)(CS)C1(NN)CCCC1, C9H20N2S

Frequencies (harmonic, cm-1): 72, 96, 108, 144, 166, 206, 224, 234, 247, 270, 277, 283, 310, 351, 365, 376, 399, 436, 471, 529, 579, 605, 708, 724, 770, 806, 830, 849, 863, 888, 932, 948, 955, 961, 976, 987, 1002, 1031, 1049, 1067, 1086, 1132, 1149, 1171, 1191, 1232, 1245, 1260, 1269, 1274, 1300, 1312, 1316, 1332, 1351, 1356, 1365, 1400, 1420, 1469, 1481, 1487, 1489, 1496, 1496, 1513, 1516, 1521, 1534, 1671, 2709, 3030, 3039, 3043, 3048, 3059, 3075, 3084, 3090, 3099, 3101, 3112, 3119, 3121, 3125, 3128, 3152, 3459, 3488, 3582
Zero-point energy: 757.2 kJ/mol
Entropy at 298.15 K (vibrations below 60 cm^-1 counted as 60): 474.8 J/(mol K)
Rotational constants (GHz): 1.350, 0.523, 0.475

### CC(C)(CS)[C@@H]1N[C@@H]2c3cccnc3CC[C@@]2(O)CO1, C15H22N2O2S

Frequencies (harmonic, cm-1): 34, 51, 74, 95, 116, 126, 171, 196, 211, 225, 243, 254, 262, 270, 290, 291, 319, 328, 340, 366, 398, 422, 435, 455, 458, 470, 500, 521, 537, 584, 589, 622, 656, 684, 730, 746, 766, 776, 796, 822, 832, 856, 891, 895, 939, 946, 956, 967, 973, 983, 999, 1003, 1023, 1031, 1046, 1072, 1080, 1107, 1110, 1143, 1152, 1165, 1167, 1187, 1214, 1223, 1231, 1244, 1262, 1270, 1274, 1284, 1295, 1314, 1316, 1330, 1344, 1357, 1380, 1386, 1393, 1401, 1404, 1422, 1434, 1461, 1470, 1482, 1488, 1492, 1494, 1495, 1499, 1500, 1519, 1524, 1620, 1636, 2706, 2991, 3002, 3009, 3031, 3036, 3036, 3059, 3065, 3086, 3103, 3105, 3108, 3111, 3113, 3132, 3135, 3171, 3192, 3209, 3502, 3786
Zero-point energy: 938.5 kJ/mol
Entropy at 298.15 K (vibrations below 60 cm^-1 counted as 60): 568.9 J/(mol K)
Rotational constants (GHz): 0.652, 0.188, 0.164

### CC(C)(CS)[C@@H]1N[C@@H]2c3cccnc3CC[C@]2(O)CO1, C15H22N2O2S

Frequencies (harmonic, cm-1): 27, 45, 58, 87, 119, 151, 170, 198, 205, 212, 228, 235, 246, 261, 272, 279, 290, 318, 328, 340, 367, 402, 441, 449, 460, 480, 494, 512, 542, 561, 596, 609, 645, 680, 720, 723, 764, 774, 792, 813, 825, 833, 882, 924, 944, 958, 963, 971, 982, 991, 1002, 1010, 1014, 1038, 1051, 1074, 1078, 1104, 1120, 1132, 1145, 1163, 1183, 1189, 1211, 1213, 1220, 1238, 1248, 1268, 1271, 1288, 1298, 1316, 1324, 1332, 1342, 1349, 1373, 1392, 1394, 1405, 1407, 1421, 1425, 1457, 1476, 1487, 1489, 1493, 1499, 1500, 1502, 1507, 1516, 1525, 1620, 1638, 2710, 3004, 3012, 3023, 3027, 3030, 3033, 3046, 3062, 3093, 3099, 3100, 3105, 3107, 3123, 3125, 3136, 3171, 3182, 3210, 3509, 3822
Zero-point energy: 936.9 kJ/mol
Entropy at 298.15 K (vibrations below 60 cm^-1 counted as 60): 575.8 J/(mol K)
Rotational constants (GHz): 0.503, 0.217, 0.180

### CC(C)(CS)[C@@H]1N[C@H]2c3cccnc3CC[C@@]2(O)CO1, C15H22N2O2S

Frequencies (harmonic, cm-1): 31, 43, 70, 90, 114, 161, 173, 199, 219, 222, 240, 249, 262, 268, 286, 301, 317, 332, 342, 375, 405, 410, 440, 446, 468, 487, 498, 513, 530, 578, 586, 608, 657, 668, 721, 734, 772, 782, 795, 819, 829, 861, 886, 887, 940, 952, 961, 968, 976, 994, 1000, 1011, 1015, 1024, 1050, 1066, 1083, 1091, 1118, 1122, 1148, 1154, 1170, 1182, 1210, 1214, 1217, 1246, 1260, 1266, 1278, 1295, 1302, 1308, 1324, 1331, 1352, 1360, 1376, 1385, 1393, 1397, 1407, 1422, 1439, 1457, 1473, 1484, 1489, 1493, 1497, 1499, 1503, 1506, 1517, 1525, 1619, 1634, 2708, 3021, 3025, 3030, 3033, 3034, 3037, 3041, 3063, 3090, 3100, 3101, 3104, 3106, 3120, 3122, 3136, 3170, 3196, 3211, 3525, 3785
Zero-point energy: 938.7 kJ/mol
Entropy at 298.15 K (vibrations below 60 cm^-1 counted as 60): 566.9 J/(mol K)
Rotational constants (GHz): 0.442, 0.289, 0.200